Computed conformers (gas phase, atoms numbered as in the SMILES, hydrogens last, ±0.004 eV)

C[Si](C)(C)[C@@H]1CC[C@H](c2ccncc2)C1=O:

| conformer | shape | energy above the lowest (eV) |
| --- | --- | --- |
| 1 | C1-Si2-C5-C6 -171°; C7-C8-C9-C10 2° | 0.000 |
| 2 | C1-Si2-C5-C6 63°; C7-C8-C9-C10 178° | 0.007 |
| 3 | C1-Si2-C5-C6 178°; C7-C8-C9-C10 85° | 0.036 |

CC(C)COC(=O)[C@@H](O)C(C)(C)C:

| conformer | shape | energy above the lowest (eV) |
| --- | --- | --- |
| 1 | C1-C2-C4-O5 -175°; C2-C4-O5-C6 180°; C4-O5-C6-O7 -2°; O5-C6-C8-O9 156°; C6-C8-O9-H24 21°; hydrogen bond O9-H···O7 2.08 Å | 0.000 |
| 2 | C1-C2-C4-O5 -61°; C2-C4-O5-C6 -82°; C4-O5-C6-O7 0°; O5-C6-C8-O9 170°; C6-C8-O9-H24 6°; hydrogen bond O9-H···O7 1.98 Å | 0.003 |
| 3 | C1-C2-C4-O5 176°; C2-C4-O5-C6 -179°; C4-O5-C6-O7 -1°; O5-C6-C8-O9 162°; C6-C8-O9-H24 14°; hydrogen bond O9-H···O7 2.03 Å | 0.008 |
| 4 | C1-C2-C4-O5 -63°; C2-C4-O5-C6 179°; C4-O5-C6-O7 -2°; O5-C6-C8-O9 157°; C6-C8-O9-H24 19°; hydrogen bond O9-H···O7 2.06 Å | 0.009 |
| 5 | C1-C2-C4-O5 60°; C2-C4-O5-C6 106°; C4-O5-C6-O7 -1°; O5-C6-C8-O9 158°; C6-C8-O9-H24 19°; hydrogen bond O9-H···O7 2.06 Å | 0.040 |

[N-]=[N+]=CC(=O)CB(O)O:

| conformer | shape | energy above the lowest (eV) |
| --- | --- | --- |
| 1 | N2-C3-C4-O5 0°; C3-C4-C6-B7 136°; C4-C6-B7-O8 -155°; C6-B7-O8-H13 3°; C6-B7-O9-H14 -2°; hydrogen bond O9-H···O5 1.92 Å | 0.000 |
| 2 | N2-C3-C4-O5 -178°; C3-C4-C6-B7 139°; C4-C6-B7-O8 26°; C6-B7-O8-H13 -2°; C6-B7-O9-H14 2°; hydrogen bond O8-H···O5 1.90 Å | 0.066 |
| 3 | N2-C3-C4-O5 1°; C3-C4-C6-B7 -78°; C4-C6-B7-O8 -156°; C6-B7-O8-H13 4°; C6-B7-O9-H14 -3° | 0.178 |
| 4 | N2-C3-C4-O5 2°; C3-C4-C6-B7 84°; C4-C6-B7-O8 132°; C6-B7-O8-H13 179°; C6-B7-O9-H14 180° | 0.216 |

CC(C)(CN)CC(N)=O:

| conformer | shape | energy above the lowest (eV) |
| --- | --- | --- |
| 1 | C1-C2-C4-N5 69°; C2-C4-N5-H18 -61°; C1-C2-C6-C7 -176°; C2-C6-C7-N8 91°; C6-C7-N8-H22 -17°; hydrogen bond N8-H···N5 2.22 Å | 0.000 |
| 2 | C1-C2-C4-N5 68°; C2-C4-N5-H18 -158°; C1-C2-C6-C7 -174°; C2-C6-C7-N8 -103°; C6-C7-N8-H22 3°; hydrogen bond N5-H···O9 2.27 Å | 0.043 |
| 3 | C1-C2-C4-N5 -179°; C2-C4-N5-H18 74°; C1-C2-C6-C7 147°; C2-C6-C7-N8 78°; C6-C7-N8-H22 -20°; hydrogen bond N8-H···N5 2.04 Å | 0.091 |
| 4 | C1-C2-C4-N5 -176°; C2-C4-N5-H18 79°; C1-C2-C6-C7 73°; C2-C6-C7-N8 111°; C6-C7-N8-H22 -1° | 0.119 |
| 5 | C1-C2-C4-N5 179°; C2-C4-N5-H18 -75°; C1-C2-C6-C7 -64°; C2-C6-C7-N8 -179°; C6-C7-N8-H22 12° | 0.148 |

C/N=C/C=C/C(C)C:

| conformer | shape | energy above the lowest (eV) |
| --- | --- | --- |
| 1 | N2-C3-C4-C5 -180°; C4-C5-C6-C7 -2° | 0.000 |
| 2 | N2-C3-C4-C5 180°; C4-C5-C6-C7 118° | 0.073 |
| 3 | N2-C3-C4-C5 0°; C4-C5-C6-C7 119° | 0.111 |

C/N=C/C=C\C(C)C:

| conformer | shape | energy above the lowest (eV) |
| --- | --- | --- |
| 1 | N2-C3-C4-C5 -179°; C4-C5-C6-C7 -121° | 0.000 |
| 2 | N2-C3-C4-C5 180°; C4-C5-C6-C7 -119° | 0.083 |
| 3 | N2-C3-C4-C5 20°; C4-C5-C6-C7 -95° | 0.085 |
| 4 | N2-C3-C4-C5 -178°; C4-C5-C6-C7 118° | 0.149 |